Computed tautomeric equilibria (gas phase, 298.15 K, ±1.2 to 4 kJ/mol):

tautomer A	tautomer B	ΔH (A to B) (kJ/mol)	ΔG (A to B) (kJ/mol)
Oc1cc2cccc(O)c2[nH]1	OC1=Nc2c(O)cccc2C1	-15.6	-12.8
Oc1cc2cccc(O)c2[nH]1	O=C1Cc2cccc(O)c2N1	-53.0	-52.5
CN1CCC(c2ccccc2)CC1=O	CN1CCC(c2ccccc2)C=C1O	95.6	98.5
COc1ccc(CNC(=O)CCC(=O)O)cc1	COc1ccc(CNC(O)=CCC(=O)O)cc1	96.8	96.1
COc1ccc(CNC(=O)CCC(=O)O)cc1	COc1ccc(CNC(=O)CC=C(O)O)cc1	87.8	88.1
COc1ccc(CNC(=O)CCC(=O)O)cc1	COc1ccc(CN=C(O)CCC(=O)O)cc1	61.2	61.3
COc1ccc(CNC(=O)CCC(=O)O)cc1	COc1ccc(CNC(O)=CC=C(O)O)cc1	184.6	184.6
C#Cc1cc2cccc(C)c2c(C(=O)NC2CCCCC2)n1	C#Cc1cc2cccc(C)c2c(C(O)=NC2CCCCC2)n1	57.5	58.4
O=CN(C[N+](=O)[O-])C[N+](=O)[O-]	O=CN(C=[N+]([O-])O)C=[N+]([O-])O	115.1	114.7
O=CN(C[N+](=O)[O-])C[N+](=O)[O-]	O=CN(C=[N+]([O-])O)C[N+](=O)[O-]	52.3	52.7
FC(F)(F)c1cccc(S)c1	FC(F)(F)C1=CC=CC(=S)C1	102.1	102.1
C=CC(CC=O)CC1CCC1	C=CC(C=CO)CC1CCC1	32.4	35.0
CC(=O)C=CCS(C)(=O)=O	C=C(O)C=CCS(C)(=O)=O	39.7	42.0
O=C(Nc1cc[nH]c1)n1ccnc1	OC(=Nc1cc[nH]c1)n1ccnc1	52.8	54.5
C#CCC(C)OC(=O)CB(O)O	C#CCC(C)OC(O)=CB(O)O	80.5	82.0
O=CCNC(=O)CC(=O)O	O=CCNC(=O)C=C(O)O	31.4	36.2
O=CCNC(=O)CC(=O)O	O=C(O)C=C(O)NC=CO	54.9	61.9
O=CCNC(=O)CC(=O)O	O=C(O)CC(=O)NC=CO	13.3	17.6
O=CCNC(=O)CC(=O)O	O=C(C=C(O)O)NC=CO	65.4	72.8
NC1=CC1CCl	NC1=C(CCl)C1	9.4	7.8
NC1=CC1CCl	N=C1CC1CCl	-43.9	-42.0